Bond dissociation enthalpies (computed, gas phase, 298.15 K, ±0.5 kcal/mol):

CN(C)CC#CCCN:

bond: radicals formed | bond dissociation enthalpy (kcal/mol)
- C-C: [C]#CCN(C)C + [CH2]CN | 125.0
- C-C: [CH2]N(C)C + [C]#CCCN | 115.5
- N-H: CN(C)CC#CCC[NH] + hydrogen atom, [H] | 100.4
- C-H: [CH2]N(C)CC#CCCN + hydrogen atom, [H] | 93.4
- C-H: CN(C)CC#CC[CH]N + hydrogen atom, [H] | 92.6
- C-H: CN(C)CC#C[CH]CN + hydrogen atom, [H] | 89.2
- C-N: [CH2]CC#CCN(C)C + amino radical, [NH2] | 87.4
- C-H: CN(C)[CH]C#CCCN + hydrogen atom, [H] | 81.7
- C-N: methyl radical, [CH3] + C[N]CC#CCCN | 80.5
- C-C: [CH2]C#CCN(C)C + [CH2]N | 72.0
- C-N: C[N]C + [CH2]C#CCCN | 67.8

CN(C)CC#CCS:

- C-C: [CH2]N(C)C + [C]#CCS | 116.3
- C-C: [C]#CCN(C)C + [CH2]S | 115.8
- C-H: [CH2]N(C)CC#CCS + hydrogen atom, [H] | 93.8
- S-H: CN(C)CC#CC[S] + hydrogen atom, [H] | 87.5
- C-H: CN(C)CC#C[CH]S + hydrogen atom, [H] | 83.5
- C-H: CN(C)[CH]C#CCS + hydrogen atom, [H] | 81.0
- C-N: methyl radical, [CH3] + C[N]CC#CCS | 80.5
- C-N: C[N]C + [CH2]C#CCS | 67.6
- C-S: [CH2]C#CCN(C)C + sulfanyl radical, [SH] | 61.7

CN(C)CC#CCS(C)(=O)=O:

- C-C: [C]#CCN(C)C + [CH2]S(C)(=O)=O | 125.8
- C-C: [CH2]N(C)C + [C]#CCS(C)(=O)=O | 118.1
- C-H: [CH2]S(=O)(=O)CC#CCN(C)C + hydrogen atom, [H] | 104.7
- C-H: [CH2]N(C)CC#CCS(C)(=O)=O + hydrogen atom, [H] | 93.4
- C-H: CN(C)CC#C[CH]S(C)(=O)=O + hydrogen atom, [H] | 90.2
- C-N: methyl radical, [CH3] + C[N]CC#CCS(C)(=O)=O | 80.6
- C-H: CN(C)[CH]C#CCS(C)(=O)=O + hydrogen atom, [H] | 80.1
- C-S: CN(C)CC#CC[S](=O)=O + methyl radical, [CH3] | 72.8
- C-N: C[N]C + [CH2]C#CCS(C)(=O)=O | 68.6
- C-S: [CH2]C#CCN(C)C + C[S](=O)=O | 59.8

COC(=O)CC#CCBr:

- C-C: [C]#CCC(=O)OC + [CH2]Br | 122.5
- C-C: [CH2]C(=O)OC + [C]#CCBr | 119.6
- C-O: methoxy radical, C[O] + O=[C]CC#CCBr | 100.2
- C-H: [CH2]OC(=O)CC#CCBr + hydrogen atom, [H] | 99.6
- C-H: COC(=O)CC#C[CH]Br + hydrogen atom, [H] | 88.4
- C-O: methyl radical, [CH3] + [O]C(=O)CC#CCBr | 88.1
- C-H: COC(=O)[CH]C#CCBr + hydrogen atom, [H] | 85.1
- C-C: CO[C]=O + [CH2]C#CCBr | 79.5
- C-Br: [CH2]C#CCC(=O)OC + bromine atom, [Br] | 57.1